Geometry and vibrations, calculated (gas phase, Å, at the energy minimum)

**CC(C)(C)COB(O)O, C5H13BO3**

Vibrational wavenumbers, cm⁻¹: 44, 63, 83, 204, 230, 252, 267, 270, 310, 344, 381, 407, 428, 482, 502, 541, 559, 676, 763, 843, 933, 947, 955, 958, 964, 1006, 1030, 1056, 1087, 1138, 1258, 1262, 1306, 1343, 1398, 1402, 1403, 1430, 1431, 1478, 1485, 1492, 1494, 1508, 1513, 1526, 1530, 3024, 3028, 3032, 3041, 3095, 3099, 3103, 3105, 3109, 3111, 3121, 3887, 3891
Zero-point energy: 500 kJ/mol
Entropy at 298.15 K (vibrations below 60 cm^-1 counted as 60): 423.7 J/(mol K)
Rotational constants (GHz): 2.974, 0.912, 0.845

22
CC(C)(C)COB(O)O
C -1.5465 -1.6018 -0.5937
C -0.6273 -0.6531 0.1708
C -1.3226 0.6906 0.3676
C -0.2687 -1.2581 1.5245
C 0.6335 -0.4729 -0.6683
O 1.5786 0.3772 -0.0255
B 1.8428 1.6242 -0.4940
O 2.7458 2.4130 0.1665
O 1.2254 2.1098 -1.6120
H -1.8196 -1.1867 -1.5650
H -2.4640 -1.7754 -0.0312
H -1.0652 -2.5673 -0.7580
H -1.5707 1.1472 -0.5913
H -0.6881 1.3833 0.9205
H -2.2452 0.5580 0.9339
H -1.1679 -1.4096 2.1230
H 0.2222 -2.2246 1.4000
H 0.4044 -0.6032 2.0756
H 0.3745 -0.0683 -1.6475
H 1.1199 -1.4402 -0.8062
H 3.1148 1.9617 0.9262
H 1.5239 2.9963 -1.8159

**C1CC[C@]23CCCC[C@@H]2OCNC[C@H]3C1, C13H23NO**

Vibrational wavenumbers, cm⁻¹: 85, 115, 148, 187, 204, 214, 271, 298, 311, 318, 351, 362, 386, 416, 436, 461, 468, 485, 533, 544, 581, 618, 685, 731, 807, 821, 843, 860, 870, 885, 914, 930, 954, 959, 971, 988, 1007, 1013, 1017, 1082, 1093, 1096, 1103, 1112, 1115, 1124, 1138, 1155, 1187, 1190, 1196, 1207, 1242, 1250, 1260, 1282, 1292, 1300, 1301, 1309, 1339, 1350, 1364, 1369, 1371, 1375, 1380, 1388, 1391, 1396, 1406, 1415, 1430, 1447, 1485, 1487, 1488, 1494, 1496, 1506, 1513, 1516, 1520, 1523, 1545, 2963, 2968, 3008, 3018, 3018, 3021, 3027, 3028, 3031, 3037, 3042, 3050, 3056, 3060, 3065, 3070, 3071, 3077, 3080, 3092, 3096, 3112, 3603
Zero-point energy: 925 kJ/mol
Entropy at 298.15 K (vibrations below 60 cm^-1 counted as 60): 453.8 J/(mol K)
Rotational constants (GHz): 0.723, 0.685, 0.458

38
C1CC[C@]23CCCC[C@@H]2OCNC[C@H]3C1
C 2.2822 -1.5789 1.1807
C 0.8584 -2.0486 1.4624
C -0.1186 -1.6292 0.3644
C -0.1083 -0.1084 0.1214
C -0.6068 0.6522 1.3619
C -2.0521 0.2749 1.7019
C -3.0048 0.4557 0.5179
C -2.4855 -0.1832 -0.7737
C -1.0734 0.3133 -1.0057
O -0.6098 -0.0783 -2.2881
C 0.3895 0.7766 -2.8620
N 0.7307 1.8835 -2.0178
C 1.6011 1.6050 -0.8761
C 1.3473 0.2200 -0.2909
C 2.3330 -0.0940 0.8324
H 2.9277 -1.7939 2.0337
H 2.6792 -2.1442 0.3323
H 0.5232 -1.6425 2.4201
H 0.8419 -3.1348 1.5687
H -1.1136 -1.9815 0.6277
H 0.1447 -2.1216 -0.5763
H -0.5526 1.7267 1.1598
H 0.0268 0.4671 2.2289
H -2.3982 0.8807 2.5412
H -2.0825 -0.7621 2.0430
H -3.9899 0.0602 0.7699
H -3.1332 1.5266 0.3364
H -3.1050 0.1216 -1.6177
H -2.5229 -1.2719 -0.7259
H -1.1250 1.4026 -0.9790
H 1.2388 0.1237 -3.1015
H -0.0065 1.1838 -3.7932
H 1.0327 2.6784 -2.5560
H 2.6625 1.6420 -1.1546
H 1.4387 2.3792 -0.1212
H 1.5763 -0.4910 -1.0928
H 3.3435 0.1752 0.5158
H 2.1107 0.5148 1.7123

**C#Cc1ccc(N[C@H]2CCN[C@H]3NCCC[C@H]32)c(OC)c1, C17H23N3O**

Vibrational wavenumbers, cm⁻¹: 24, 30, 54, 93, 94, 112, 132, 157, 174, 182, 204, 240, 265, 280, 301, 306, 330, 334, 369, 406, 427, 447, 462, 467, 477, 505, 514, 545, 581, 592, 597, 620, 631, 659, 663, 669, 710, 746, 768, 798, 828, 831, 846, 873, 873, 889, 903, 923, 944, 947, 963, 975, 1018, 1034, 1055, 1072, 1078, 1104, 1130, 1153, 1156, 1174, 1178, 1183, 1184, 1191, 1201, 1220, 1224, 1249, 1260, 1274, 1293, 1300, 1312, 1324, 1336, 1340, 1346, 1361, 1374, 1382, 1390, 1400, 1404, 1408, 1427, 1453, 1476, 1483, 1484, 1489, 1491, 1500, 1501, 1505, 1508, 1514, 1520, 1562, 1628, 1655, 2158, 2915, 2929, 3006, 3014, 3016, 3025, 3033, 3041, 3051, 3071, 3084, 3090, 3095, 3096, 3101, 3158, 3194, 3210, 3222, 3463, 3525, 3526, 3586
Zero-point energy: 1003 kJ/mol
Entropy at 298.15 K (vibrations below 60 cm^-1 counted as 60): 580.8 J/(mol K)
Rotational constants (GHz): 0.538, 0.169, 0.159

44
C#Cc1ccc(N[C@H]2CCN[C@H]3NCCC[C@H]32)c(OC)c1
C 0.6979 4.9728 4.2827
C 0.3404 4.0378 3.6062
C -0.0912 2.9373 2.8036
C 0.3454 1.6434 3.0660
C -0.0835 0.5794 2.2787
C -0.9610 0.7790 1.2154
N -1.4655 -0.2424 0.4328
C -0.7131 -1.4668 0.2167
C -1.5629 -2.4267 -0.6039
C -0.7981 -3.7122 -0.8692
N 0.4537 -3.4013 -1.5436
C 1.3316 -2.5968 -0.7102
N 2.6176 -2.5042 -1.3840
C 2.5988 -1.6340 -2.5617
C 2.0169 -0.2533 -2.2864
C 0.6190 -0.3806 -1.6898
C 0.6650 -1.2420 -0.4304
C -1.3936 2.0984 0.9517
O -2.2364 2.2085 -0.1173
C -2.6884 3.5091 -0.4414
C -0.9708 3.1575 1.7293
H 1.0128 5.7915 4.8801
H 1.0224 1.4670 3.8889
H 0.2628 -0.4186 2.5048
H -1.9283 0.1046 -0.3930
H -0.5496 -1.9361 1.1928
H -1.8273 -1.9644 -1.5579
H -2.4878 -2.6352 -0.0655
H -0.6325 -4.2312 0.0887
H -1.3827 -4.3753 -1.5051
H 0.9525 -4.2467 -1.7904
H 1.5214 -3.0894 0.2583
H 3.3047 -2.1639 -0.7234
H 2.0044 -2.1298 -3.3298
H 3.6205 -1.5623 -2.9339
H 1.9877 0.3292 -3.2093
H 2.6654 0.2823 -1.5860
H -0.0443 -0.8336 -2.4296
H 0.2194 0.6056 -1.4452
H 1.2991 -0.7232 0.2975
H -3.3291 3.3971 -1.3095
H -3.2597 3.9407 0.3817
H -1.8515 4.1650 -0.6857
H -1.3020 4.1638 1.5261

**C#Cc1ccc(N[C@H]2CCN[C@@H]3NCCC[C@@H]32)c(OC)c1, C17H23N3O**

Vibrational wavenumbers, cm⁻¹: 21, 32, 51, 82, 94, 107, 126, 131, 171, 173, 208, 226, 247, 266, 306, 317, 326, 332, 364, 381, 390, 442, 454, 458, 472, 483, 500, 518, 541, 585, 597, 603, 626, 649, 659, 667, 702, 724, 743, 804, 821, 825, 863, 870, 872, 886, 910, 916, 942, 944, 948, 976, 1017, 1043, 1072, 1073, 1081, 1086, 1119, 1130, 1146, 1153, 1172, 1184, 1184, 1202, 1211, 1222, 1232, 1252, 1262, 1274, 1283, 1300, 1306, 1316, 1342, 1351, 1367, 1370, 1373, 1384, 1389, 1399, 1406, 1413, 1423, 1454, 1464, 1476, 1482, 1488, 1494, 1498, 1504, 1508, 1515, 1520, 1524, 1568, 1625, 1657, 2157, 2918, 2936, 3015, 3023, 3025, 3027, 3032, 3048, 3051, 3072, 3087, 3094, 3095, 3095, 3105, 3157, 3197, 3212, 3221, 3464, 3497, 3551, 3631
Zero-point energy: 1001 kJ/mol
Entropy at 298.15 K (vibrations below 60 cm^-1 counted as 60): 588.8 J/(mol K)
Rotational constants (GHz): 0.598, 0.152, 0.146

44
C#Cc1ccc(N[C@H]2CCN[C@@H]3NCCC[C@@H]32)c(OC)c1
C -5.4033 4.0131 -1.6857
C -4.5101 3.2999 -1.2937
C -3.4602 2.4513 -0.8268
C -2.1300 2.7336 -1.1103
C -1.1130 1.9013 -0.6484
C -1.4037 0.7668 0.1074
N -0.4493 -0.0809 0.6120
C 0.9385 -0.0256 0.1882
C 1.7122 1.0587 0.9546
C 2.3303 0.4580 2.2029
N 3.2897 -0.6092 1.9048
C 3.0397 -1.3630 0.6942
N 3.7175 -0.8137 -0.4889
C 3.6242 -1.7586 -1.6024
C 2.1679 -1.9133 -2.0106
C 1.3111 -2.3314 -0.8164
C 1.5468 -1.4248 0.3939
C -2.7620 0.4835 0.3866
O -2.9548 -0.6538 1.1179
C -4.2918 -0.9832 1.4405
C -3.7696 1.3062 -0.0685
H -6.1842 4.6425 -2.0321
H -1.8849 3.6091 -1.6936
H -0.0859 2.1461 -0.8748
H -0.8045 -0.9593 0.9473
H 0.9693 0.2164 -0.8775
H 1.0279 1.8653 1.2204
H 2.4977 1.4633 0.3161
H 1.5336 0.0538 2.8332
H 2.8416 1.2156 2.7949
H 4.2333 -0.2504 1.9046
H 3.3874 -2.3954 0.8617
H 4.6943 -0.6691 -0.2600
H 4.2172 -1.3790 -2.4333
H 4.0252 -2.7469 -1.3266
H 2.0838 -2.6546 -2.8062
H 1.8155 -0.9642 -2.4166
H 1.5637 -3.3585 -0.5397
H 0.2530 -2.3241 -1.0858
H 1.0732 -1.8684 1.2761
H -4.8837 -1.1498 0.5392
H -4.2445 -1.8994 2.0193
H -4.7543 -0.1959 2.0373
H -4.8045 1.0881 0.1445

**C#C/C=C/CO[C@H](C=C)C(C)(C)C, C12H18O**

Vibrational wavenumbers, cm⁻¹: 16, 40, 58, 83, 101, 128, 156, 187, 219, 246, 257, 269, 279, 323, 334, 348, 362, 404, 413, 441, 454, 488, 555, 589, 626, 655, 680, 806, 823, 895, 949, 953, 954, 960, 964, 985, 990, 1000, 1027, 1043, 1046, 1077, 1105, 1142, 1166, 1238, 1264, 1274, 1298, 1310, 1313, 1334, 1353, 1370, 1398, 1399, 1404, 1428, 1464, 1485, 1492, 1496, 1497, 1510, 1510, 1528, 1682, 1688, 2160, 2993, 3023, 3026, 3028, 3035, 3090, 3096, 3101, 3104, 3116, 3126, 3131, 3135, 3155, 3160, 3170, 3230, 3463
Zero-point energy: 704 kJ/mol
Entropy at 298.15 K (vibrations below 60 cm^-1 counted as 60): 517.2 J/(mol K)
Rotational constants (GHz): 1.190, 0.416, 0.397

31
C#C/C=C/CO[C@H](C=C)C(C)(C)C
C 3.4378 -0.9868 3.9075
C 2.3238 -0.7562 3.5022
C 1.0110 -0.4536 3.0368
C 0.3304 -1.2269 2.1816
C -1.0537 -0.9018 1.7164
O -1.1458 -0.8620 0.3020
C -0.4425 0.2309 -0.2892
C -1.1463 1.5166 0.0285
C -0.5676 2.5331 0.6662
C -0.3106 -0.0679 -1.7920
C 0.4665 1.0668 -2.4546
C -1.6823 -0.2096 -2.4484
C 0.4697 -1.3712 -1.9574
H 4.4160 -1.2016 4.2588
H 0.5577 0.4577 3.4102
H 0.7825 -2.1305 1.7894
H -1.3844 0.0429 2.1586
H -1.7465 -1.6855 2.0221
H 0.5721 0.2801 0.1270
H -2.1879 1.5808 -0.2655
H -1.1031 3.4465 0.8829
H 0.4679 2.4762 0.9792
H 1.4439 1.1983 -1.9863
H -0.0705 2.0123 -2.3880
H 0.6264 0.8377 -3.5086
H -2.2403 0.7264 -2.4168
H -1.5609 -0.4855 -3.4967
H -2.2707 -0.9814 -1.9553
H 0.6240 -1.5812 -3.0166
H -0.0662 -2.2065 -1.5122
H 1.4498 -1.2980 -1.4817